Calculated proton affinities (gas phase, 298.15 K, ±0.4 kcal/mol):

C=CC1CC(N)OC1=O:

ion formed: atom; proton affinity (kcal/mol)
C=CC1CC([NH3+])OC1=O: N; 208.1

CS(=O)[SiH2]CCF:

CS(=[OH+])[SiH2]CCF: O; 222.1

CCC(Cl)C#N:

CCC(Cl)C#[NH+]: N; 184.1

NCC(CO)CO:

[NH3+]CC(CO)CO: N; 232.8